Calculated geometry (gas phase, Å, at the energy minimum)

**C#CCN[C@@H](C(=O)O)C(C)C, C8H13NO2**

24
C#CCN[C@@H](C(=O)O)C(C)C C8H13NO2
C -2.3868 1.2524 0.6432
C 1.3097 -0.3885 0.4079
H 1.6266 -1.2318 1.0234
N -0.7180 0.2879 -0.8809
H -0.1860 1.1473 -0.8581
C 1.4427 0.8855 1.2338
H 1.9266 0.4946 -1.4844
C -0.1608 -0.6762 0.0696
H 1.1452 1.7717 0.6691
O -0.0821 -3.0746 0.1487
H -0.6482 -1.1930 -2.0763
H 2.1180 -1.2579 -1.4188
C 2.1930 -0.3409 -0.8349
H 3.2348 -0.2114 -0.5460
H -2.4891 1.2242 -1.4538
H -0.7226 -0.6795 1.0085
C -2.1300 0.5919 -0.6431
H 2.4792 1.0310 1.5356
C -0.2709 -2.0886 -0.5091
H -2.7023 2.2847 2.6369
C -2.5470 1.8018 1.7040
O -0.5635 -2.1314 -1.8143
H -2.6943 -0.3405 -0.6917
H 0.8257 0.8413 2.1304

Rotational constants (GHz): 1.326, 0.849, 0.656

**C[S@@](=O)[C@](N)(O)Cc1ccc(F)cc1, C9H12FNO2S**

26
C[S@@](=O)[C@](N)(O)Cc1ccc(F)cc1 C9H12FNO2S
H 2.3154 0.6732 0.5930
C -1.7593 1.5616 0.0221
H -2.9536 3.0327 1.0697
H -1.5267 -1.6990 0.8820
C -1.3525 0.2291 -0.0418
C -0.3803 -0.2186 -1.0979
C -3.0835 1.0886 1.9429
O 1.8206 -2.3781 -2.0458
F -3.9230 1.5022 2.9062
H -3.0901 -0.9244 2.6566
H -1.3992 2.2647 -0.7179
H -0.6768 -1.1813 -1.5162
C 1.0419 -0.3786 -0.5497
C 3.6904 -0.7074 -1.2637
C -2.6287 2.0045 1.0149
H 4.3917 -1.1800 -1.9464
H 1.2300 -2.2416 -0.1824
C -2.7066 -0.2427 1.9123
N 1.5370 0.8498 -0.0279
C -1.8386 -0.6652 0.9143
H 3.6952 -1.2229 -0.3051
H 0.8143 1.3138 0.5093
H 3.9198 0.3503 -1.1621
O 1.1431 -1.4348 0.3620
H -0.3553 0.5067 -1.9118
S 2.0747 -0.9023 -2.0167

Rotational constants (GHz): 1.859, 0.270, 0.261

**CC(C)(CNC(=O)N[C@@H]1CCC[C@H]1C(F)(F)F)Oc1nnno1, C12H18F3N5O3**

41
CC(C)(CNC(=O)N[C@@H]1CCC[C@H]1C(F)(F)F)Oc1nnno1 C12H18F3N5O3
N -1.6806 1.0784 2.8068
H 3.8414 -2.3232 1.4336
C 0.1627 0.0251 2.4116
O -1.1198 -0.2226 2.6029
C -3.0048 0.3182 -2.7590
C 0.6359 -0.5961 -0.9592
H -4.0377 -1.3487 -1.7839
C -3.0343 -0.9432 -1.8973
N 1.9689 -0.6252 -0.5963
C -1.4653 0.6710 -0.9105
H 2.1542 0.9605 0.7550
H 4.1245 -0.2701 2.8955
C 3.0489 -0.2010 3.0525
C 2.3416 -0.8617 1.8844
H 2.6626 -2.8419 2.6452
H 2.8062 -0.7242 3.9761
H 0.4157 1.2810 -0.2065
H -0.8610 0.3453 -2.9577
H -3.1293 0.1251 -3.8223
F -2.3991 3.1329 -2.2358
O 0.1605 -1.4621 -1.6766
H -1.8953 -1.2976 -0.0604
F -1.5678 2.5317 -4.1295
C 2.5341 -0.0467 0.5991
H -1.7896 1.5654 -0.3788
H 2.7740 0.8452 3.1521
C -1.6332 0.9032 -2.4288
N -0.0918 0.4571 -0.4787
N 0.4677 1.2939 2.4866
C 2.7884 -2.2984 1.7112
H 3.6107 0.0517 0.4521
H 2.4061 -1.4619 -0.9439
H -2.4002 -1.7056 -2.3471
H -3.7878 1.0112 -2.4444
O 0.9050 -1.0162 2.1726
N -0.7388 1.8950 2.7305
C -2.4245 -0.4950 -0.5665
F -0.2763 2.8279 -2.4268
C -1.4747 2.3465 -2.8076
H -3.1989 -0.1293 0.1080
H 2.2017 -2.7957 0.9419

Rotational constants (GHz): 0.429, 0.172, 0.160